Computed bond dissociation enthalpy by substituent (isolated molecules, 298.15 K, machine-learned potential, ±0.5 kcal/mol)

substituent: molecule | product | bond dissociation enthalpy (kcal/mol)
- isopropyl: CC(C)CC(O)(O)C(N)=O | CC(C)CC([O])(O)C(N)=O + [H] | 104.3
- 4-chlorophenyl: NC(=O)C(O)(O)Cc1ccc(Cl)cc1 | NC(=O)C([O])(O)Cc1ccc(Cl)cc1 + [H] | 105.0
- hydroxymethyl: NC(=O)C(O)(O)CCO | NC(=O)C([O])(O)CCO + [H] | 105.3
- methylthio: CSCC(O)(O)C(N)=O | CSCC([O])(O)C(N)=O + [H] | 105.6
- H: CC(O)(O)C(N)=O | CC([O])(O)C(N)=O + [H] | 106.1
- isopropenyl: C=C(C)CC(O)(O)C(N)=O | C=C(C)CC([O])(O)C(N)=O + [H] | 106.9
- methoxycarbonyl: COC(=O)CC(O)(O)C(N)=O | COC(=O)CC([O])(O)C(N)=O + [H] | 107.6
- nitro: NC(=O)C(O)(O)C[N+](=O)[O-] | NC(=O)C([O])(O)C[N+](=O)[O-] + [H] | 108.5

- methylthio: CSCCC(Cl)C(F)F | CSCC[CH]C(F)F + [Cl] | 84.0
- H: CCC(Cl)C(F)F | CC[CH]C(F)F + [Cl] | 84.1
- fluoro: FCCC(Cl)C(F)F | FCC[CH]C(F)F + [Cl] | 84.1
- amino: NCCC(Cl)C(F)F | NCC[CH]C(F)F + [Cl] | 84.4
- ethynyl: C#CCCC(Cl)C(F)F | C#CCC[CH]C(F)F + [Cl] | 84.4
- 2-thienyl: FC(F)C(Cl)CCc1cccs1 | FC(F)[CH]CCc1cccs1 + [Cl] | 84.6